Calculated effects of one substituent (isolated molecules, 298.15 K, ±0.6 kcal/mol):

Bond dissociation enthalpy:

| substituent | molecule | product | bond dissociation enthalpy (kcal/mol) |
| --- | --- | --- | --- |
| acetoxy | COC(=O)CCCCCOC(C)=O | COC(=O)[CH]CCCCOC(C)=O + [H] | 94.2 |
| ethyl | CCCCCCCC(=O)OC | CCCCCC[CH]C(=O)OC + [H] | 94.0 |
| trifluoromethyl | COC(=O)CCCCCC(F)(F)F | COC(=O)[CH]CCCCC(F)(F)F + [H] | 94.6 |
| aminomethyl | COC(=O)CCCCCCN | COC(=O)[CH]CCCCCN + [H] | 93.7 |
| methoxy | COCCCCCC(=O)OC | COCCCC[CH]C(=O)OC + [H] | 93.5 |
| methylthio | COC(=O)CCCCCSC | COC(=O)[CH]CCCCSC + [H] | 94.1 |
| carboxy | COC(=O)CCCCCC(=O)O | COC(=O)[CH]CCCCC(=O)O + [H] | 93.8 |
| fluoro | COC(=O)CCCCCF | COC(=O)[CH]CCCCF + [H] | 94.2 |

| substituent | molecule | product | bond dissociation enthalpy (kcal/mol) |
| --- | --- | --- | --- |
| aminomethyl | NCCOC(=S)CC(=O)O | NCCO[C]=S + [CH2]C(=O)O | 84.3 |
| 4-chlorophenyl | O=C(O)CC(=S)OCc1ccc(Cl)cc1 | [CH2]C(=O)O + S=[C]OCc1ccc(Cl)cc1 | 83.8 |
| dihydroxyboryl | O=C(O)CC(=S)OCB(O)O | [CH2]C(=O)O + OB(O)CO[C]=S | 87.8 |
| trifluoromethyl | O=C(O)CC(=S)OCC(F)(F)F | [CH2]C(=O)O + FC(F)(F)CO[C]=S | 85.1 |
| H | COC(=S)CC(=O)O | CO[C]=S + [CH2]C(=O)O | 83.6 |
| methylsulfinyl | CS(=O)COC(=S)CC(=O)O | CS(=O)CO[C]=S + [CH2]C(=O)O | 85.8 |

Hydrogenation of the C=O bond with [H][H]:

| substituent | molecule | product | reaction enthalpy (kcal/mol) |
| --- | --- | --- | --- |
| ethynyl | C#Cc1cccc(C(=O)CCl)c1 | C#Cc1cccc(C(O)CCl)c1 | -17.5 |
| nitro | O=C(CCl)c1cccc([N+](=O)[O-])c1 | O=[N+]([O-])c1cccc(C(O)CCl)c1 | -18.2 |
| acetamido | CC(=O)Nc1cccc(C(=O)CCl)c1 | CC(=O)Nc1cccc(C(O)CCl)c1 | -17.2 |
| phenyl | O=C(CCl)c1cccc(-c2ccccc2)c1 | OC(CCl)c1cccc(-c2ccccc2)c1 | -17.0 |
| carbamoyl | NC(=O)c1cccc(C(=O)CCl)c1 | NC(=O)c1cccc(C(O)CCl)c1 | -17.5 |
| ethyl | CCc1cccc(C(=O)CCl)c1 | CCc1cccc(C(O)CCl)c1 | -17.0 |
| mercapto | O=C(CCl)c1cccc(S)c1 | OC(CCl)c1cccc(S)c1 | -17.5 |
| methylthio | CSc1cccc(C(=O)CCl)c1 | CSc1cccc(C(O)CCl)c1 | -16.8 |